## Computed conformers (isolated molecules, atoms numbered as in the SMILES, hydrogens last, ±0.4 kJ/mol)

### CC(=O)C=C=CC[N+](=O)[O-]

{"conformer": "1", "shape": "C1-C2-C4-C5 0°; C5-C6-C7-N8 104°; C6-C7-N8-O9 87°", "delta_e_kj_per_mol": 0.00}
{"conformer": "2", "shape": "C1-C2-C4-C5 0°; C5-C6-C7-N8 121°; C6-C7-N8-O9 -130°", "delta_e_kj_per_mol": 3.06}
{"conformer": "3", "shape": "C1-C2-C4-C5 -175°; C5-C6-C7-N8 -119°; C6-C7-N8-O9 128°", "delta_e_kj_per_mol": 8.81}

### C=C(C)/C=C/[C@@H]1C[C@@H]1P(C)C

{"conformer": "1", "shape": "C1-C2-C4-C5 180°; C4-C5-C6-C7 -151°; C7-C8-P9-C10 101°", "delta_e_kj_per_mol": 0.00}
{"conformer": "2", "shape": "C1-C2-C4-C5 180°; C4-C5-C6-C7 -23°; C7-C8-P9-C10 100°", "delta_e_kj_per_mol": 8.25}
{"conformer": "3", "shape": "C1-C2-C4-C5 35°; C4-C5-C6-C7 -152°; C7-C8-P9-C10 -156°", "delta_e_kj_per_mol": 12.93}
{"conformer": "4", "shape": "C1-C2-C4-C5 -178°; C4-C5-C6-C7 -27°; C7-C8-P9-C10 -1°", "delta_e_kj_per_mol": 15.56}
{"conformer": "5", "shape": "C1-C2-C4-C5 178°; C4-C5-C6-C7 119°; C7-C8-P9-C10 87°", "delta_e_kj_per_mol": 18.81}

### C=C(C)/C=C\[C@@H]1C[C@@H]1P(C)C

{"conformer": "1", "shape": "C1-C2-C4-C5 -41°; C4-C5-C6-C7 -166°; C7-C8-P9-C10 -155°", "delta_e_kj_per_mol": 0.00}
{"conformer": "2", "shape": "C1-C2-C4-C5 -178°; C4-C5-C6-C7 179°; C7-C8-P9-C10 -155°", "delta_e_kj_per_mol": 1.03}
{"conformer": "3", "shape": "C1-C2-C4-C5 -176°; C4-C5-C6-C7 177°; C7-C8-P9-C10 105°", "delta_e_kj_per_mol": 1.04}
{"conformer": "4", "shape": "C1-C2-C4-C5 47°; C4-C5-C6-C7 -140°; C7-C8-P9-C10 98°", "delta_e_kj_per_mol": 2.72}

### CS(=O)(=O)[C@@H](Br)Cc1ccncc1

{"conformer": "1", "shape": "C1-S2-C5-Br6 54°; S2-C5-C7-C8 169°; C5-C7-C8-C9 99°", "delta_e_kj_per_mol": 0.00}
{"conformer": "2", "shape": "C1-S2-C5-Br6 -49°; S2-C5-C7-C8 -62°; C5-C7-C8-C9 98°", "delta_e_kj_per_mol": 2.90}
{"conformer": "3", "shape": "C1-S2-C5-Br6 -61°; S2-C5-C7-C8 164°; C5-C7-C8-C9 100°", "delta_e_kj_per_mol": 3.95}
{"conformer": "4", "shape": "C1-S2-C5-Br6 66°; S2-C5-C7-C8 -67°; C5-C7-C8-C9 89°", "delta_e_kj_per_mol": 8.28}

### C[C@@H](N(O)[C@@]12OCC[C@@H]1CCC[C@@H]2COc1cnon1)S(C)(=O)=O

{"conformer": "1", "shape": "C1-C2-N3-O4 34°; C2-N3-O4-H29 83°; C2-N3-C5-O6 180°; C12-C13-C14-O15 43°; C13-C14-O15-C16 72°; hydrogen bond O4-H···O24 2.13 Å", "delta_e_kj_per_mol": 0.00}
{"conformer": "2", "shape": "C1-C2-N3-O4 28°; C2-N3-O4-H29 110°; C2-N3-C5-O6 -46°; C12-C13-C14-O15 156°; C13-C14-O15-C16 173°", "delta_e_kj_per_mol": 7.77}
{"conformer": "3", "shape": "C1-C2-N3-O4 -159°; C2-N3-O4-H29 -74°; C2-N3-C5-O6 51°; C12-C13-C14-O15 59°; C13-C14-O15-C16 -179°; hydrogen bond O4-H···O24 1.89 Å", "delta_e_kj_per_mol": 11.65}
{"conformer": "4", "shape": "C1-C2-N3-O4 52°; C2-N3-O4-H29 -53°; C2-N3-C5-O6 -42°; C12-C13-C14-O15 69°; C13-C14-O15-C16 82°", "delta_e_kj_per_mol": 18.33}
{"conformer": "5", "shape": "C1-C2-N3-O4 -38°; C2-N3-O4-H29 126°; C2-N3-C5-O6 -67°; C12-C13-C14-O15 156°; C13-C14-O15-C16 137°", "delta_e_kj_per_mol": 23.05}

### C[C@@H](N(O)[C@@]12OCC[C@@H]1CCC[C@H]2COc1cnon1)S(C)(=O)=O

{"conformer": "1", "shape": "C1-C2-N3-O4 39°; C2-N3-O4-H29 78°; C2-N3-C5-O6 58°; C12-C13-C14-O15 -59°; C13-C14-O15-C16 -78°; hydrogen bond O4-H···O23 2.11 Å", "delta_e_kj_per_mol": 0.00}
{"conformer": "2", "shape": "C1-C2-N3-O4 45°; C2-N3-O4-H29 70°; C2-N3-C5-O6 54°; C12-C13-C14-O15 -65°; C13-C14-O15-C16 114°; N3 on C5 equatorial; O6 on C5 axial; C8 on C9 equatorial; C14 on C13 axial; hydrogen bond O4-H···O23 1.91 Å", "delta_e_kj_per_mol": 12.73}
{"conformer": "3", "shape": "C1-C2-N3-O4 34°; C2-N3-O4-H29 83°; C2-N3-C5-O6 -23°; C12-C13-C14-O15 -70°; C13-C14-O15-C16 179°; N3 on C5 axial; O6 on C5 equatorial; C8 on C9 axial; C14 on C13 equatorial; hydrogen bond O4-H···O23 2.13 Å", "delta_e_kj_per_mol": 15.24}
{"conformer": "4", "shape": "C1-C2-N3-O4 50°; C2-N3-O4-H29 116°; C2-N3-C5-O6 49°; C12-C13-C14-O15 68°; C13-C14-O15-C16 -174°", "delta_e_kj_per_mol": 25.43}
{"conformer": "5", "shape": "C1-C2-N3-O4 31°; C2-N3-O4-H29 -67°; C2-N3-C5-O6 -52°; C12-C13-C14-O15 -66°; C13-C14-O15-C16 172°", "delta_e_kj_per_mol": 34.12}